## Electron affinities of radicals (computed, isolated molecules, 298.15 K, machine-learned potential, ±0.02 eV)

radical: anion | electron affinity (eV)
[NH]C1CCOCC1: [NH-]C1CCOCC1 | 1.002
COCC[O]: COCC[O-] | 1.962
[C]#CCC1C=CCC=C1: [C-]#CCC1C=CCC=C1 | 2.982
[NH]C(=O)CCl: [NH-]C(=O)CCl | 3.188
NC(=O)[CH]Cl: NC(=O)[CH-]Cl | 1.746
C=CCC(C)=CB([O])O: C=CCC(C)=CB([O-])O | 3.119
[C]#CCC(CCN)=NC: [C-]#CCC(CCN)=NC | 3.317
C#CCC(CC[NH])=NC: C#CCC(CC[NH-])=NC | 1.241
[O]C1CCCC1O: [O-]C1CCCC1O | 2.561
CC#C[CH]S(=O)(=O)O: CC#C[CH-]S(=O)(=O)O | 2.319
CC#CCS([O])(=O)=O: CC#CCS(=O)(=O)[O-] | 4.621